Calculated conformers of C=CC/C(=N/C[SiH3])OC (gas phase, atoms numbered as in the SMILES, hydrogens last, machine-learned potential, ±0.1 kcal/mol)

{"conformer": "1", "shape": "C1-C2-C3-C4 4°; C2-C3-C4-N5 -104°; C4-N5-C6-Si7 -93°; C3-C4-O8-C9 15°", "relative_energy_kcal_per_mol": 0.00}
{"conformer": "2", "shape": "C1-C2-C3-C4 -7°; C2-C3-C4-N5 104°; C4-N5-C6-Si7 -89°; C3-C4-O8-C9 -15°", "relative_energy_kcal_per_mol": 0.21}
{"conformer": "3", "shape": "C1-C2-C3-C4 -130°; C2-C3-C4-N5 -98°; C4-N5-C6-Si7 -90°; C3-C4-O8-C9 13°", "relative_energy_kcal_per_mol": 0.39}
{"conformer": "4", "shape": "C1-C2-C3-C4 -130°; C2-C3-C4-N5 -102°; C4-N5-C6-Si7 89°; C3-C4-O8-C9 19°", "relative_energy_kcal_per_mol": 0.40}
{"conformer": "5", "shape": "C1-C2-C3-C4 -129°; C2-C3-C4-N5 -2°; C4-N5-C6-Si7 -90°; C3-C4-O8-C9 -5°", "relative_energy_kcal_per_mol": 0.93}